**Calculated bond dissociation enthalpies (gas phase, 298.15 K, ±2 kJ/mol)**

CS(=O)(=O)CC=CS

bond	radicals formed	bond dissociation enthalpy (kJ/mol)
C-S	[CH3] + O=[S](=O)CC=CS	301
C-S	C[S](=O)=O + [CH2]C=CS	235
C-C	[CH2]S(C)(=O)=O + [CH]=CS	441
C-S	[CH]=CCS(C)(=O)=O + [SH]	367
C-H	[CH2]S(=O)(=O)CC=CS + [H]	438
C-H	CS(=O)(=O)[CH]C=CS + [H]	356
C-H	CS(=O)(=O)C[C]=CS + [H]	456
C-H	CS(=O)(=O)CC=[C]S + [H]	441
S-H	CS(=O)(=O)CC=C[S] + [H]	337

CS(=O)(=O)CC=Cc1ccccc1

bond	radicals formed	bond dissociation enthalpy (kJ/mol)
C-S	[CH3] + O=[S](=O)CC=Cc1ccccc1	302
C-S	C[S](=O)=O + [CH2]C=Cc1ccccc1	227
C-C	[CH2]S(C)(=O)=O + [CH]=Cc1ccccc1	440
C-C	[CH]=CCS(C)(=O)=O + [c]1ccccc1	491
C-H	[CH2]S(=O)(=O)CC=Cc1ccccc1 + [H]	439
C-H	CS(=O)(=O)[CH]C=Cc1ccccc1 + [H]	347
C-H	CS(=O)(=O)C[C]=Cc1ccccc1 + [H]	458
C-H	CS(=O)(=O)CC=[C]c1ccccc1 + [H]	438
C-H	CS(=O)(=O)CC=Cc1[c]cccc1 + [H]	470
C-H	CS(=O)(=O)CC=Cc1c[c]ccc1 + [H]	472
C-H	CS(=O)(=O)CC=Cc1cc[c]cc1 + [H]	473

CS(=O)(=O)OC=CCO

bond	radicals formed	bond dissociation enthalpy (kJ/mol)
C-S	[CH3] + O=[S](=O)OC=CCO	332
O-S	C[S](=O)=O + [O]C=CCO	236
C-O	CS([O])(=O)=O + [CH]=CCO	417
C-C	[CH]=COS(C)(=O)=O + [CH2]O	426
C-O	[CH2]C=COS(C)(=O)=O + [OH]	334
C-H	[CH2]S(=O)(=O)OC=CCO + [H]	440
C-H	CS(=O)(=O)O[C]=CCO + [H]	462
C-H	CS(=O)(=O)OC=[C]CO + [H]	466
C-H	CS(=O)(=O)OC=C[CH]O + [H]	341
O-H	CS(=O)(=O)OC=CC[O] + [H]	447

CS(=O)(=O)OC=CCS

bond	radicals formed	bond dissociation enthalpy (kJ/mol)
C-S	[CH3] + O=[S](=O)OC=CCS	332
O-S	C[S](=O)=O + [O]C=CCS	225
C-O	CS([O])(=O)=O + [CH]=CCS	415
C-C	[CH]=COS(C)(=O)=O + [CH2]S	413
C-S	[CH2]C=COS(C)(=O)=O + [SH]	253
C-H	[CH2]S(=O)(=O)OC=CCS + [H]	438
C-H	CS(=O)(=O)O[C]=CCS + [H]	470
C-H	CS(=O)(=O)OC=[C]CS + [H]	469
C-H	CS(=O)(=O)OC=C[CH]S + [H]	344
S-H	CS(=O)(=O)OC=CC[S] + [H]	365

CS(=O)CC=CCl

bond	radicals formed	bond dissociation enthalpy (kJ/mol)
C-S	[CH3] + O=[S]CC=CCl	233
C-S	C[S]=O + [CH2]C=CCl	165
C-C	[CH2]S(C)=O + [CH]=CCl	432
C-Cl	[CH]=CCS(C)=O + [Cl]	402
C-H	[CH2]S(=O)CC=CCl + [H]	426
C-H	CS(=O)[CH]C=CCl + [H]	356
C-H	CS(=O)C[C]=CCl + [H]	462
C-H	CS(=O)CC=[C]Cl + [H]	459

CSC=CCBr

bond	radicals formed	bond dissociation enthalpy (kJ/mol)
C-S	[CH3] + [S]C=CCBr	282
C-S	C[S] + [CH]=CCBr	359
C-C	[CH]=CSC + [CH2]Br	424
C-Br	[CH2]C=CSC + [Br]	222
C-H	[CH2]SC=CCBr + [H]	395
C-H	CS[C]=CCBr + [H]	432
C-H	CSC=[C]CBr + [H]	455
C-H	CSC=C[CH]Br + [H]	345

CSC=CCC(C)(C)C

bond	radicals formed	bond dissociation enthalpy (kJ/mol)
C-S	[CH3] + CC(C)(C)CC=C[S]	278
C-S	C[S] + [CH]=CCC(C)(C)C	359
C-C	[CH]=CSC + [CH2]C(C)(C)C	429
C-C	[CH2]C=CSC + C[C](C)C	292
C-C	CSC=CC[C](C)C + [CH3]	368
C-H	[CH2]SC=CCC(C)(C)C + [H]	392
C-H	CS[C]=CCC(C)(C)C + [H]	432
C-H	CSC=[C]CC(C)(C)C + [H]	448
C-H	CSC=C[CH]C(C)(C)C + [H]	350
C-H	[CH2]C(C)(C)CC=CSC + [H]	429

CSC=CCC(F)(F)F

bond	radicals formed	bond dissociation enthalpy (kJ/mol)
C-S	[CH3] + FC(F)(F)CC=C[S]	284
C-S	C[S] + [CH]=CCC(F)(F)F	359
C-C	[CH]=CSC + [CH2]C(F)(F)F	437
C-C	[CH2]C=CSC + F[C](F)F	349
C-F	CSC=CC[C](F)F + [F]	535
C-H	[CH2]SC=CCC(F)(F)F + [H]	395
C-H	CS[C]=CCC(F)(F)F + [H]	433
C-H	CSC=[C]CC(F)(F)F + [H]	460
C-H	CSC=C[CH]C(F)(F)F + [H]	352